# Computed enthalpies of isomers (isolated molecules, 298.15 K)

## C12H16N2O (±1 kJ/mol)

isomer,ΔH relative to the lowest isomer listed (kJ/mol)
C=C(CO/C=C\CN)c1ccc(N)cc1,0.0
C=C(CO/C=C/CN)c1ccc(N)cc1,7.2

## C16H27N2OP (±1.3 kJ/mol)

isomer,ΔH relative to the lowest isomer listed (kJ/mol)
C[P@@](CCO)c1ccccc1C[C@@H]1CC[C@@H](CN)NC1,0.0
C[P@@](CCO)c1ccccc1C[C@H]1CC[C@H](CN)NC1,5.9
C[P@@](CCO)c1ccccc1C[C@H]1CC[C@@H](CN)NC1,20.3

## C6H15BN2O5S (±3 kJ/mol)

isomer,ΔH relative to the lowest isomer listed (kJ/mol)
NS(=O)(=O)[C@@H]1CCN(B(O)O)[C@H]1CCO,0.0
C[C@@H](O)[C@]1(B(O)O)C[C@H](S(N)(=O)=O)CN1,72.7

## C4H9N3O (±0.8 kJ/mol)

isomer,ΔH relative to the lowest isomer listed (kJ/mol)
O/N=C/C1NCCN1,0.0
O/N=C\C1NCCN1,6.1

## C14H17NO2 (±3 kJ/mol)

isomer,ΔH relative to the lowest isomer listed (kJ/mol)
COC(=O)c1ccc2c(C(C)(C)C)c[nH]c2c1,0.0
COc1ccc(-c2cc(C(C)(C)C)no2)cc1,201.6

## C11H11F3O2 (±3 kJ/mol)

isomer,ΔH relative to the lowest isomer listed (kJ/mol)
CC1(c2ccc(C(F)(F)F)cc2)OCCO1,0.0
FC(F)(F)O[C@@H]1CC[C@H]1Oc1ccccc1,63.4
OCC[C@@H]1O[C@H]1c1ccc(C(F)(F)F)cc1,76.3
COC[C@@H]1O[C@H]1c1ccc(C(F)(F)F)cc1,125.5

## C10H10BrNO (±1 kJ/mol)

isomer,ΔH relative to the lowest isomer listed (kJ/mol)
Cc1ccc(/C=N/C(=O)CBr)cc1,0.0
Cc1ccc(/C=N\C(=O)CBr)cc1,13.2

## C7H12O3S2 (±0.9 kJ/mol)

isomer,ΔH relative to the lowest isomer listed (kJ/mol)
CSC/C=C/C(=O)CS(C)(=O)=O,0.0
CSC/C=C\C(=O)CS(C)(=O)=O,11.6